Distorted molecules, computed positions (Å), relaxed positions (Å), forces (eV/Å, ±0.009) and work on the way back, half of force times distance (eV). Atoms in the order of the SMILES, hydrogens last

N[C@@](O)(CCCl)B(O)O

atom	x (Å)	y (Å)	z (Å)	x0 (Å)	y0 (Å)	z0 (Å)	Fx (eV/Å)	Fy (eV/Å)	Fz (eV/Å)	work (eV)
N1	1.933	-0.512	-0.164	1.920	-0.526	-0.220	0.377	0.005	-2.153	0.058
C2	0.632	0.126	0.057	0.662	0.139	0.068	2.600	1.577	0.148	0.050
O3	0.829	1.505	0.352	0.870	1.531	0.348	0.187	1.005	0.325	0.016
C4	-0.153	0.075	-1.166	-0.198	0.021	-1.197	-3.922	-3.557	-0.476	0.192
C5	-1.542	0.733	-1.064	-1.549	0.684	-1.050	-0.689	-3.087	2.778	0.097
Cl6	-2.504	0.582	-2.490	-2.468	0.566	-2.580	-0.264	-0.010	-1.121	0.046
B7	0.006	-0.569	1.238	-0.009	-0.616	1.303	-2.216	-2.001	3.569	0.180
O8	0.197	-1.938	1.502	0.202	-1.937	1.505	0.829	1.723	-1.269	0.001
O9	-0.805	0.196	2.125	-0.799	0.107	2.141	1.022	-1.610	-0.642	0.070
H10	2.642	-0.283	0.510	2.596	-0.299	0.500	-0.215	0.259	0.628	0.000
H11	2.344	-0.172	-1.066	2.302	-0.186	-1.094	-0.691	-0.484	1.032	0.003
H12	0.332	1.757	1.138	0.366	1.758	1.134	0.045	-0.167	-0.086	0.001
H13	0.233	0.544	-1.988	0.345	0.504	-2.014	1.871	0.963	-1.959	0.111
H14	-0.374	-1.018	-1.407	-0.326	-1.030	-1.458	0.584	1.209	-0.054	0.008
H15	-2.205	0.228	-0.230	-2.161	0.212	-0.286	1.522	1.256	-1.368	0.062
H16	-1.335	1.720	-0.853	-1.447	1.740	-0.825	-0.264	2.258	0.492	0.044
H17	0.911	-2.212	0.863	0.848	-2.252	0.861	-0.966	0.204	0.818	0.026
H18	-1.080	-0.353	2.885	-1.155	-0.416	2.864	0.190	0.455	-0.660	-0.015

Sum of the work: 0.949 eV. Energy above the relaxed shape: 0.953 eV

O=C1CC[C@@H](Cc2ccccc2)N1

atom	x (Å)	y (Å)	z (Å)	x0 (Å)	y0 (Å)	z0 (Å)	Fx (eV/Å)	Fy (eV/Å)	Fz (eV/Å)	work (eV)
O1	1.469	-1.531	-3.297	1.481	-1.521	-3.299	1.263	-0.263	0.116	0.006
C2	1.798	-1.061	-2.242	1.694	-1.001	-2.225	-5.900	1.885	1.480	0.376
C3	2.993	-0.686	-1.534	3.047	-0.717	-1.594	5.488	-0.226	-2.159	0.216
C4	2.716	0.238	-0.391	2.723	0.208	-0.422	-1.428	0.367	-0.574	-0.002
C5	1.265	-0.170	-0.013	1.275	-0.142	-0.059	0.374	1.651	-1.794	0.066
C6	0.628	1.040	0.546	0.485	1.019	0.532	-5.179	0.020	0.333	0.368
C7	-0.892	0.657	0.896	-0.946	0.646	0.807	-3.092	0.933	-3.062	0.215
C8	-1.279	-0.055	2.027	-1.284	-0.067	1.960	-2.068	0.875	-2.103	0.070
C9	-2.585	-0.490	2.329	-2.594	-0.467	2.190	-1.453	3.880	-6.480	0.502
C10	-3.675	-0.130	1.399	-3.589	-0.162	1.267	10.766	3.068	-2.134	0.555
C11	-3.364	0.500	0.091	-3.266	0.550	0.118	1.894	1.000	2.659	0.154
C12	-2.049	0.986	-0.111	-1.952	0.950	-0.109	1.889	-2.493	3.371	0.140
N13	0.673	-0.561	-1.292	0.746	-0.569	-1.341	5.704	0.068	-1.520	0.245
H14	3.802	-0.233	-2.274	3.731	-0.298	-2.328	-1.755	-0.766	1.181	0.055
H15	3.501	-1.657	-1.331	3.456	-1.671	-1.259	-0.300	0.525	0.602	0.025
H16	2.716	1.322	-0.780	2.757	1.249	-0.750	0.063	-1.637	0.818	0.073
H17	3.304	0.109	0.507	3.393	0.096	0.426	0.561	0.160	-0.183	0.031
H18	1.266	-0.961	0.681	1.256	-0.975	0.655	0.016	-1.050	1.068	-0.007
H19	0.873	1.378	1.500	0.976	1.330	1.457	1.729	0.259	1.581	0.049
H20	0.568	1.940	-0.084	0.528	1.856	-0.167	0.359	-0.654	-0.270	0.031
H21	-0.557	-0.298	2.670	-0.514	-0.304	2.684	2.804	-0.989	2.576	0.081
H22	-2.829	-1.054	3.102	-2.839	-1.016	3.089	-0.727	-2.285	3.535	-0.063
H23	-4.516	-0.498	1.470	-4.609	-0.473	1.445	-8.426	-3.440	1.324	0.332
H24	-4.069	0.896	-0.639	-4.033	0.796	-0.602	-0.381	-0.779	0.343	0.038
H25	-1.748	1.384	-1.038	-1.704	1.509	-1.002	0.165	0.753	-0.913	0.034
H26	-0.187	-0.914	-1.537	-0.218	-0.826	-1.472	-2.369	-0.859	0.203	0.006

Sum of the work: 3.598 eV. Energy above the relaxed shape: 3.768 eV

CC(C)[C@H]1CC[C@H](C(F)F)CC1

atom	x (Å)	y (Å)	z (Å)	x0 (Å)	y0 (Å)	z0 (Å)	Fx (eV/Å)	Fy (eV/Å)	Fz (eV/Å)	work (eV)
C1	-0.540	2.183	-2.226	-0.667	2.176	-2.199	-9.465	-0.417	1.529	0.623
C2	-0.938	1.815	-0.741	-0.938	1.815	-0.741	1.093	0.144	-0.560	0.000
C3	-2.430	1.972	-0.458	-2.430	1.972	-0.458	0.138	0.057	-0.460	0.000
C4	-0.430	0.407	-0.394	-0.430	0.407	-0.394	-0.025	-0.008	0.110	0.000
C5	1.064	0.249	-0.683	1.064	0.249	-0.683	-0.029	0.013	-0.015	0.000
C6	1.585	-1.135	-0.318	1.585	-1.135	-0.318	0.021	-0.012	0.008	0.000
C7	1.306	-1.460	1.145	1.306	-1.460	1.145	-0.005	-0.019	-0.015	0.000
C8	1.858	-2.817	1.501	1.858	-2.817	1.501	-0.027	0.016	0.011	0.000
F9	1.663	-3.086	2.823	1.663	-3.086	2.823	0.005	0.008	-0.014	0.000
F10	1.219	-3.800	0.806	1.219	-3.800	0.806	-0.007	-0.006	0.000	0.000
C11	-0.186	-1.346	1.434	-0.186	-1.346	1.434	0.000	-0.012	0.018	0.000
C12	-0.705	0.039	1.066	-0.705	0.039	1.066	-0.024	-0.007	-0.001	0.000
H13	-1.110	1.430	-2.864	-1.110	1.430	-2.864	1.127	0.715	0.437	0.000
H14	0.396	2.239	-2.424	0.396	2.239	-2.424	6.022	0.351	-1.225	0.000
H15	-1.112	3.140	-2.441	-1.112	3.140	-2.441	1.107	-0.797	0.059	0.000
H16	-0.393	2.524	-0.106	-0.393	2.524	-0.106	-0.033	-0.039	0.138	0.000
H17	-2.666	1.871	0.599	-2.666	1.871	0.599	0.082	0.001	-0.031	0.000
H18	-3.002	1.219	-1.006	-3.002	1.219	-1.006	-0.014	0.012	0.008	0.000
H19	-2.776	2.953	-0.782	-2.776	2.953	-0.782	-0.027	0.022	-0.006	0.000
H20	-0.975	-0.305	-1.030	-0.975	-0.305	-1.030	0.002	-0.004	-0.008	0.000
H21	1.269	0.437	-1.737	1.269	0.437	-1.737	0.003	-0.016	0.010	0.000
H22	1.611	1.008	-0.113	1.611	1.008	-0.113	0.011	0.008	0.011	0.000
H23	2.657	-1.197	-0.523	2.657	-1.197	-0.523	-0.004	0.002	-0.001	0.000
H24	1.096	-1.885	-0.944	1.096	-1.885	-0.944	0.001	-0.001	-0.001	0.000
H25	1.846	-0.745	1.775	1.846	-0.745	1.775	0.004	0.004	0.005	0.000
H26	2.924	-2.915	1.297	2.924	-2.915	1.297	0.017	-0.003	0.001	0.000
H27	-0.716	-2.101	0.849	-0.716	-2.101	0.849	0.001	-0.002	-0.004	0.000
H28	-0.384	-1.557	2.485	-0.384	-1.557	2.485	0.003	0.000	-0.004	0.000
H29	-0.230	0.790	1.709	-0.230	0.790	1.709	0.002	-0.003	-0.001	0.000
H30	-1.774	0.080	1.273	-1.774	0.080	1.273	0.021	-0.008	0.000	0.000

Sum of the work: 0.623 eV. Energy above the relaxed shape: 0.568 eV

NC[C@@H]1C(=O)NC(=O)[C@H]1c1ccc([N+](=O)[O-])cc1

atom	x (Å)	y (Å)	z (Å)	x0 (Å)	y0 (Å)	z0 (Å)	Fx (eV/Å)	Fy (eV/Å)	Fz (eV/Å)	work (eV)
N1	2.675	2.140	-0.766	2.675	2.140	-0.766	0.005	-0.006	0.012	0.000
C2	2.510	1.010	0.143	2.510	1.010	0.143	-0.044	-0.033	-0.025	0.000
C3	1.730	-0.094	-0.552	1.730	-0.094	-0.552	-0.333	0.050	0.173	0.000
C4	2.408	-0.527	-1.843	2.408	-0.527	-1.843	-9.477	1.236	1.848	0.000
O5	3.495	-0.657	-2.020	3.589	-0.669	-2.035	10.675	-1.256	-1.662	0.522
N6	1.412	-0.742	-2.776	1.412	-0.742	-2.776	-0.895	0.007	-0.241	0.000
C7	0.143	-0.376	-2.351	0.143	-0.376	-2.351	0.154	-0.096	-0.159	0.000
O8	-0.869	-0.541	-2.979	-0.869	-0.541	-2.979	-0.064	0.019	0.026	0.000
C9	0.308	0.290	-0.991	0.308	0.290	-0.991	-0.005	0.019	0.053	0.000
C10	-0.769	-0.039	-0.002	-0.769	-0.039	-0.002	-0.010	-0.014	-0.025	0.000
C11	-1.255	-1.343	0.120	-1.255	-1.343	0.120	0.022	0.014	-0.015	0.000
C12	-2.212	-1.657	1.072	-2.212	-1.657	1.072	0.008	-0.023	-0.004	0.000
C13	-2.675	-0.648	1.902	-2.675	-0.648	1.902	-0.025	0.060	0.037	0.000
N14	-3.690	-0.972	2.914	-3.690	-0.972	2.914	0.020	-0.043	-0.022	0.000
O15	-4.080	-0.066	3.635	-4.080	-0.066	3.635	-0.006	0.007	0.006	0.000
O16	-4.079	-2.129	2.973	-4.079	-2.129	2.973	0.005	0.033	0.005	0.000
C17	-2.221	0.657	1.806	-2.221	0.657	1.806	-0.008	-0.026	0.002	0.000
C18	-1.265	0.952	0.843	-1.265	0.952	0.843	0.002	0.031	0.010	0.000
H19	3.432	1.951	-1.411	3.432	1.951	-1.411	0.003	0.027	-0.001	0.000
H20	2.929	2.974	-0.255	2.929	2.974	-0.255	0.008	0.008	-0.007	0.000
H21	3.456	0.596	0.501	3.456	0.596	0.501	0.016	0.001	0.014	0.000
H22	1.942	1.339	1.014	1.942	1.339	1.014	0.014	0.006	0.002	0.000
H23	1.693	-0.978	0.092	1.693	-0.978	0.092	-0.009	0.021	-0.014	0.000
H24	1.595	-1.096	-3.701	1.595	-1.096	-3.701	-0.028	-0.003	-0.012	0.000
H25	0.312	1.365	-1.195	0.312	1.365	-1.195	-0.008	-0.005	0.002	0.000
H26	-0.896	-2.118	-0.544	-0.896	-2.118	-0.544	-0.007	0.006	0.005	0.000
H27	-2.603	-2.656	1.177	-2.603	-2.656	1.177	-0.007	-0.011	0.001	0.000
H28	-2.616	1.412	2.467	-2.616	1.412	2.467	0.000	-0.009	-0.004	0.000
H29	-0.904	1.968	0.743	-0.904	1.968	0.743	-0.006	-0.020	-0.004	0.000

Sum of the work: 0.522 eV. Energy above the relaxed shape: 0.472 eV

OCOCO

atom	x (Å)	y (Å)	z (Å)	x0 (Å)	y0 (Å)	z0 (Å)	Fx (eV/Å)	Fy (eV/Å)	Fz (eV/Å)	work (eV)
O1	-0.373	0.594	1.652	-0.404	0.621	1.698	1.179	2.531	1.658	0.054
C2	-0.120	1.195	0.454	-0.108	1.196	0.464	1.153	-0.837	-0.328	0.005
O3	0.875	0.496	-0.293	0.843	0.467	-0.281	-1.120	-0.941	-0.713	0.027
C4	0.276	-0.613	-0.986	0.289	-0.611	-0.971	1.595	0.265	0.994	0.018
O5	-0.202	-1.618	-0.125	-0.198	-1.621	-0.115	0.802	-0.313	0.466	0.004
H6	-0.808	-0.201	1.565	-0.804	-0.235	1.521	-1.384	-2.518	-0.684	0.055
H7	-1.004	1.294	-0.137	-1.011	1.310	-0.145	-0.702	0.116	-0.573	0.006
H8	0.335	2.133	0.652	0.337	2.164	0.668	0.112	0.887	0.266	0.016
H9	-0.548	-0.296	-1.567	-0.575	-0.295	-1.557	-1.016	0.408	-0.445	0.012
H10	1.051	-0.985	-1.644	1.075	-0.989	-1.621	0.231	-0.115	-0.052	0.002
H11	0.568	-2.010	0.346	0.558	-2.004	0.340	-0.850	0.519	-0.591	0.008

Sum of the work: 0.207 eV. Energy above the relaxed shape: 0.213 eV